Conformers (computed, gas phase, atoms numbered as in the SMILES, hydrogens last, ±0.1 kcal/mol):

NC(=O)[C@@H](Cl)Cc1noc(C(=O)N(CO)c2nnno2)n1

| conformer | shape | ΔE (kcal/mol) |
| --- | --- | --- |
| 1 | H22-N1-C2-O3 -171°; N1-C2-C4-Cl5 -27°; C2-C4-C6-C7 58°; C4-C6-C7-N8 89°; O9-C10-C11-O12 42°; hydrogen bond O15-H···O3 1.86 Å | 0.00 |
| 2 | H22-N1-C2-O3 0°; N1-C2-C4-Cl5 6°; C2-C4-C6-C7 172°; C4-C6-C7-N8 132°; O9-C10-C11-O12 -30° | 0.75 |
| 3 | H22-N1-C2-O3 9°; N1-C2-C4-Cl5 12°; C2-C4-C6-C7 -70°; C4-C6-C7-N8 -146°; O9-C10-C11-O12 21° | 1.11 |
| 4 | H22-N1-C2-O3 179°; N1-C2-C4-Cl5 -7°; C2-C4-C6-C7 -70°; C4-C6-C7-N8 82°; O9-C10-C11-O12 37° | 1.54 |
| 5 | H22-N1-C2-O3 174°; N1-C2-C4-Cl5 89°; C2-C4-C6-C7 75°; C4-C6-C7-N8 146°; O9-C10-C11-O12 27° | 1.61 |

CSCNC(=O)CNC(C)=O

| conformer | shape | ΔE (kcal/mol) |
| --- | --- | --- |
| 1 | C1-S2-C3-N4 65°; S2-C3-N4-C5 -100°; C3-N4-C5-O6 -8°; N4-C5-C7-N8 -70°; C5-C7-N8-C9 83°; hydrogen bond N4-H···O11 2.01 Å | 0.00 |
| 2 | C1-S2-C3-N4 71°; S2-C3-N4-C5 88°; C3-N4-C5-O6 15°; N4-C5-C7-N8 79°; C5-C7-N8-C9 -80°; hydrogen bond N4-H···O11 2.04 Å | 0.10 |
| 3 | C1-S2-C3-N4 -67°; S2-C3-N4-C5 104°; C3-N4-C5-O6 6°; N4-C5-C7-N8 -180°; C5-C7-N8-C9 -178° | 1.26 |
| 4 | C1-S2-C3-N4 -66°; S2-C3-N4-C5 105°; C3-N4-C5-O6 6°; N4-C5-C7-N8 -176°; C5-C7-N8-C9 171° | 1.30 |

COC[C@@H](C)c1nnnn1C(=O)N(c1ncno1)P(C)C

| conformer | shape | ΔE (kcal/mol) |
| --- | --- | --- |
| 1 | C1-O2-C3-C4 -179°; O2-C3-C4-C5 63°; C3-C4-C6-N7 -16°; N9-N10-C11-O12 150°; N10-C11-N13-C14 -35° | 0.00 |
| 2 | C1-O2-C3-C4 175°; O2-C3-C4-C5 -157°; C3-C4-C6-N7 146°; N9-N10-C11-O12 139°; N10-C11-N13-C14 -14° | 0.00 |
| 3 | C1-O2-C3-C4 -178°; O2-C3-C4-C5 64°; C3-C4-C6-N7 -32°; N9-N10-C11-O12 -153°; N10-C11-N13-C14 -144° | 0.63 |
| 4 | C1-O2-C3-C4 180°; O2-C3-C4-C5 62°; C3-C4-C6-N7 -13°; N9-N10-C11-O12 153°; N10-C11-N13-C14 143° | 0.63 |
| 5 | C1-O2-C3-C4 -179°; O2-C3-C4-C5 -62°; C3-C4-C6-N7 -101°; N9-N10-C11-O12 160°; N10-C11-N13-C14 140° | 1.51 |

C#C/C=C(\C)CC=C

| conformer | shape | ΔE (kcal/mol) |
| --- | --- | --- |
| 1 | C3-C4-C6-C7 112°; C4-C6-C7-C8 117° | 0.00 |
| 2 | C3-C4-C6-C7 -14°; C4-C6-C7-C8 116° | 0.21 |
| 3 | C3-C4-C6-C7 104°; C4-C6-C7-C8 -13° | 0.48 |
| 4 | C3-C4-C6-C7 117°; C4-C6-C7-C8 -116° | 0.76 |

ClCCOCc1ccncc1

| conformer | shape | ΔE (kcal/mol) |
| --- | --- | --- |
| 1 | Cl1-C2-C3-O4 69°; C2-C3-O4-C5 -174°; C3-O4-C5-C6 73°; O4-C5-C6-C7 30° | 0.00 |
| 2 | Cl1-C2-C3-O4 -179°; C2-C3-O4-C5 178°; C3-O4-C5-C6 71°; O4-C5-C6-C7 41° | 0.22 |
| 3 | Cl1-C2-C3-O4 180°; C2-C3-O4-C5 -179°; C3-O4-C5-C6 180°; O4-C5-C6-C7 177° | 0.36 |
| 4 | Cl1-C2-C3-O4 -69°; C2-C3-O4-C5 173°; C3-O4-C5-C6 69°; O4-C5-C6-C7 40° | 0.58 |
| 5 | Cl1-C2-C3-O4 -67°; C2-C3-O4-C5 178°; C3-O4-C5-C6 -173°; O4-C5-C6-C7 -157° | 0.67 |

Cc1ccc([C@@H]2C=C([C@@H]3CO3)C2)cc1

| conformer | shape | ΔE (kcal/mol) |
| --- | --- | --- |
| 1 | C4-C5-C6-C7 -144°; C7-C8-C9-C10 -154° | 0.00 |
| 2 | C4-C5-C6-C7 37°; C7-C8-C9-C10 -149° | 0.01 |
| 3 | C4-C5-C6-C7 -143°; C7-C8-C9-C10 67° | 1.01 |
| 4 | C4-C5-C6-C7 45°; C7-C8-C9-C10 -27° | 1.74 |
| 5 | C4-C5-C6-C7 44°; C7-C8-C9-C10 -29° | 1.77 |